**Calculated electron affinities of radicals (isolated molecules, 298.15 K, machine-learned potential, ±0.017 eV)**

radical	anion	electron affinity (eV)
[O]CSCO	[O-]CSCO	2.956
OCSC[S]	OCSC[S-]	2.734